## Reaction enthalpies from bond strengths, computed (gas phase, 298.15 K, bond dissociation enthalpies in kJ/mol, machine-learned potential, ±2 kJ/mol)

CS(=O)(=O)N1CCC(S)CC1=O + methane (C) → dimethyl sulfone (CS(C)(=O)=O) + O=C1CC(S)CCN1
Broken: S-N in CS(=O)(=O)N1CCC(S)CC1=O 313.5, C-H in methane (C) 438.0
Formed: S-C in dimethyl sulfone (CS(C)(=O)=O) 302.3, N-H in O=C1CC(S)CCN1 451.7
ΔH = 751.5 - 754.0 = -2.5 kJ/mol

CSC1CCN(C(C)(C)C)C(=O)C1 + hydrogen fluoride (F) → fluoromethane (CF) + CC(C)(C)N1CCC(S)CC1=O
Broken: C-S in CSC1CCN(C(C)(C)C)C(=O)C1 310.4, F-H in hydrogen fluoride (F) 570.3
Formed: C-F in fluoromethane (CF) 461.5, S-H in CC(C)(C)N1CCC(S)CC1=O 367.4
ΔH = 880.7 - 828.9 = 51.8 kJ/mol

CSC1CCN(C)C(=O)C1 + hydrogen fluoride (F) → CN1CCC(F)CC1=O + methanethiol (CS)
Broken: C-S in CSC1CCN(C)C(=O)C1 302.0, F-H in hydrogen fluoride (F) 570.3
Formed: C-F in CN1CCC(F)CC1=O 479.3, S-H in methanethiol (CS) 360.3
ΔH = 872.3 - 839.6 = 32.7 kJ/mol

CSC1CCN(C2CC2)C(=O)C1 + bromine (BrBr) → bromocyclopropane (BrC1CC1) + CSC1CCN(Br)C(=O)C1
Broken: C-N in CSC1CCN(C2CC2)C(=O)C1 423.7, Br-Br in bromine (BrBr) 192.5
Formed: C-Br in bromocyclopropane (BrC1CC1) 324.3, N-Br in CSC1CCN(Br)C(=O)C1 225.1
ΔH = 616.2 - 549.4 = 66.8 kJ/mol

CSC1CCN(Cc2ccccc2)C(=O)C1 + chlorine (ClCl) → hydrogen chloride (Cl) + CSC1CCN(Cc2cccc(Cl)c2)C(=O)C1
Broken: H-C in CSC1CCN(Cc2ccccc2)C(=O)C1 470.7, Cl-Cl in chlorine (ClCl) 242.0
Formed: H-Cl in hydrogen chloride (Cl) 431.1, C-Cl in CSC1CCN(Cc2cccc(Cl)c2)C(=O)C1 405.3
ΔH = 712.7 - 836.4 = -123.7 kJ/mol

CSC1CCNC(=O)C1 + bromine (BrBr) → CSC1CCN(Br)C(=O)C1 + hydrogen bromide (Br)
Broken: N-H in CSC1CCNC(=O)C1 451.2, Br-Br in bromine (BrBr) 192.5
Formed: N-Br in CSC1CCN(Br)C(=O)C1 225.1, H-Br in hydrogen bromide (Br) 364.7
ΔH = 643.7 - 589.8 = 53.9 kJ/mol